Electron affinities of radicals (computed, isolated molecules, 298.15 K, machine-learned potential, ±0.02 eV)

radical: anion; electron affinity (eV)
- CC(=C[CH]C#N)c1ccc(C#N)cc1: CC(=C[CH-]C#N)c1ccc(C#N)cc1; 2.569
- CC(C)c1cc2ccc([NH])cc2o1: CC(C)c1cc2ccc([NH-])cc2o1; 1.582
- COC(=O)[C]1CC(OC)CCC1=O: COC(=O)[C-]1CC(OC)CCC1=O; 2.592
- COC(=O)C1CC(OC)C[CH]C1=O: COC(=O)C1CC(OC)C[CH-]C1=O; 2.013
- COC[N]C(=O)CN: COC[N-]C(=O)CN; 3.003
- COCNC(=O)[CH]N: COCNC(=O)[CH-]N; 1.303
- [NH]c1nccc(S)n1: [NH-]c1nccc(S)n1; 2.663
- Nc1nccc([S])n1: Nc1nccc([S-])n1; 2.963
- C=CC(CC([O])=O)SC#N: C=CC(CC(=O)[O-])SC#N; 4.018